# Tautomeric equilibria, calculated (isolated molecules, 298.15 K, ±0.5 kcal/mol)

tautomer A             tautomer B                ΔH (A to B) (kcal/mol)  ΔG (A to B) (kcal/mol)  B at equilibrium (%)
CC1C(=O)NC(=O)C1S      CC1=C(O)N=C(O)C1S         31.7                    31.3                    <1
CC1C(=O)NC(=O)C1S      CC1C(O)=NC(O)=C1S         30.1                    30.0                    <1
CC1C(=O)NC(=O)C1S      CC1C(O)=NC(=O)C1S         16.1                    16.3                    <1
CC1C(=O)NC(=O)C1S      CC1=C(O)NC(O)C1=S         30.1                    29.7                    <1
Clc1ccnc(Cc2ccccc2)n1  ClC1=CC=NC(=Cc2ccccc2)N1  21.2                    20.9                    <1
Clc1ccnc(Cc2ccccc2)n1  ClC1=NC(=Cc2ccccc2)NC=C1  17.8                    17.5                    <1
COC(=O)CC(=O)CC(=O)O   COC(=O)C=C(O)C=C(O)O      10.6                    12.3                    <1
COC(=O)CC(=O)CC(=O)O   COC(O)=CC(=O)C=C(O)O      12.8                    14.9                    <1
COC(=O)CC(=O)CC(=O)O   COC(=O)C=C(O)CC(=O)O      -0.8                    0.1                     46
COC(=O)CC(=O)CC(=O)O   COC(=O)CC(=O)C=C(O)O      6.1                     7.1                     <1